Bond strengths of CCCC#CBr (computed, isolated molecules, 298.15 K, ±1.8 kJ/mol):

| bond | radicals formed | bond dissociation enthalpy (kJ/mol) |
| --- | --- | --- |
| C-C | [CH3] + [CH2]CC#CBr | 380 |
| C-C | [CH2]C + [CH2]C#CBr | 326 |
| C-C | [CH2]CC + [C]#CBr | 521 |
| C-Br | [C]#CCCC + [Br] | 400 |
| C-H | [CH2]CCC#CBr + [H] | 425 |
| C-H | C[CH]CC#CBr + [H] | 418 |
| C-H | CC[CH]C#CBr + [H] | 372 |